## Conformers of COC(=O)/C=C/[C@@H](C=O)[S@](C)=O (calculated, gas phase, atoms numbered as in the SMILES, hydrogens last, ±0.004 eV)

conformer: shape | relative energy (eV)
- 1: C1-O2-C3-O4 0°; O2-C3-C5-C6 175°; C5-C6-C7-C8 156°; C6-C7-C8-O9 22°; C6-C7-S10-C11 -58° | 0.000
- 2: C1-O2-C3-O4 -1°; O2-C3-C5-C6 -3°; C5-C6-C7-C8 156°; C6-C7-C8-O9 21°; C6-C7-S10-C11 -58° | 0.022
- 3: C1-O2-C3-O4 0°; O2-C3-C5-C6 -178°; C5-C6-C7-C8 122°; C6-C7-C8-O9 -134°; C6-C7-S10-C11 61° | 0.074